Conformers, computed (gas phase, atoms numbered as in the SMILES, hydrogens last, machine-learned potential, ±0.4 kJ/mol):

Cc1ccc([C@@H]2C(=O)N[C@H]2B(O)O)cc1

conformer  shape                                                                                ΔE (kJ/mol)
1          C4-C5-C6-C7 -150°; N9-C10-B11-O12 -169°; C10-B11-O12-H24 -177°; C10-B11-O13-H25 -2°  0.00
2          C4-C5-C6-C7 40°; N9-C10-B11-O12 -1°; C10-B11-O12-H24 178°; C10-B11-O13-H25 1°        4.98

Cc1ccc([C@@H]2C(=O)N[C@H]2C#N)cc1

conformer  shape            ΔE (kJ/mol)
1          C4-C5-C6-C7 25°  0.00
2          C4-C5-C6-C7 9°   0.16

Cc1ccc([C@@H]2C(=O)N[C@@H]2CC(=O)O)cc1

conformer  shape                                                                                ΔE (kJ/mol)
1          C4-C5-C6-C7 9°; N9-C10-C11-C12 65°; C10-C11-C12-O13 -7°; C11-C12-O14-H27 179°        0.00
2          C4-C5-C6-C7 10°; N9-C10-C11-C12 64°; C10-C11-C12-O13 -6°; C11-C12-O14-H27 179°       0.10
3          C4-C5-C6-C7 -178°; N9-C10-C11-C12 65°; C10-C11-C12-O13 -8°; C11-C12-O14-H27 179°     0.15
4          C4-C5-C6-C7 -170°; N9-C10-C11-C12 -177°; C10-C11-C12-O13 -16°; C11-C12-O14-H27 179°  2.78

Cc1ccc([C@@H]2C(=O)N[C@H]2CC(=O)O)cc1

conformer  shape                                                                              ΔE (kJ/mol)
1          C4-C5-C6-C7 42°; N9-C10-C11-C12 -66°; C10-C11-C12-O13 8°; C11-C12-O14-H27 -179°    0.00
2          C4-C5-C6-C7 14°; N9-C10-C11-C12 -65°; C10-C11-C12-O13 7°; C11-C12-O14-H27 -179°    0.22
3          C4-C5-C6-C7 141°; N9-C10-C11-C12 -65°; C10-C11-C12-O13 5°; C11-C12-O14-H27 -179°   0.64
4          C4-C5-C6-C7 139°; N9-C10-C11-C12 177°; C10-C11-C12-O13 21°; C11-C12-O14-H27 -178°  5.54
5          C4-C5-C6-C7 18°; N9-C10-C11-C12 168°; C10-C11-C12-O13 -96°; C11-C12-O14-H27 -176°  6.56